# Reaction enthalpies from bond strengths (calculated, gas phase, 298.15 K, bond dissociation enthalpies in kcal/mol, machine-learned potential, ±0.4 kcal/mol)

PCCl + chloromethane (CCl) → methane (C) + PC(Cl)Cl; broken H-C in PCCl 94.8, C-Cl in chloromethane (CCl) 83.6; formed H-C in methane (C) 104.7, C-Cl in PC(Cl)Cl 74.5; ΔH 178.4 - 179.2 = -0.8 kcal/mol

PCc1ccco1 + ammonia (N) → NCP + furan (c1ccoc1); broken C-C in PCc1ccco1 108.0, N-H in ammonia (N) 107.2; formed C-N in NCP 80.3, C-H in furan (c1ccoc1) 119.9; ΔH 215.2 - 200.2 = 15.0 kcal/mol